## Computed conformers (gas phase, atoms numbered as in the SMILES, hydrogens last, ±0.4 kJ/mol)

### COC[C@]1(NN)C[C@H]2C[C@@H](F)c3snnc3[C@@H]21

conformer: shape | relative energy (kJ/mol)
- 1: C1-O2-C3-C4 -177°; O2-C3-C4-N5 61°; C3-C4-N5-N6 67°; C4-N5-N6-H24 -31° | 0.00
- 2: C1-O2-C3-C4 -165°; O2-C3-C4-N5 -45°; C3-C4-N5-N6 -54°; C4-N5-N6-H24 -154° | 2.16
- 3: C1-O2-C3-C4 176°; O2-C3-C4-N5 -176°; C3-C4-N5-N6 72°; C4-N5-N6-H24 -26° | 5.54
- 4: C1-O2-C3-C4 171°; O2-C3-C4-N5 -179°; C3-C4-N5-N6 67°; C4-N5-N6-H24 -162° | 6.11
- 5: C1-O2-C3-C4 179°; O2-C3-C4-N5 -62°; C3-C4-N5-N6 74°; C4-N5-N6-H24 88°; hydrogen bond N6-H···O2 2.12 Å | 6.64

### COC[C@]1(S(=O)(=O)CN(C)C)C[C@H](B(O)O)N[C@H]1CO

- 1: C1-O2-C3-C4 -180°; O2-C3-C4-S5 64°; C3-C4-S5-O6 176°; C4-S5-C8-N9 -167°; S5-C8-N9-C10 96°; hydrogen bond O15-H···N17 2.22 Å | 0.00
- 2: C1-O2-C3-C4 179°; O2-C3-C4-S5 176°; C3-C4-S5-O6 -177°; C4-S5-C8-N9 168°; S5-C8-N9-C10 -92°; hydrogen bond O15-H···O2 1.88 Å; hydrogen bond N17-H···O2 2.28 Å; hydrogen bond O20-H···N17 2.16 Å | 11.04
- 3: C1-O2-C3-C4 169°; O2-C3-C4-S5 -87°; C3-C4-S5-O6 178°; C4-S5-C8-N9 -84°; S5-C8-N9-C10 -84°; hydrogen bond O20-H···O6 1.94 Å | 15.65
- 4: C1-O2-C3-C4 177°; O2-C3-C4-S5 59°; C3-C4-S5-O6 -88°; C4-S5-C8-N9 67°; S5-C8-N9-C10 -147°; hydrogen bond N17-H···O7 2.22 Å | 40.38

### COC[C@]1(S(=O)(=O)CN(C)C)C[C@H](B(O)O)N[C@@H]1CO

- 1: C1-O2-C3-C4 -180°; O2-C3-C4-S5 70°; C3-C4-S5-O6 39°; C4-S5-C8-N9 -73°; S5-C8-N9-C10 -87°; hydrogen bond O15-H···N17 2.14 Å | 0.00
- 2: C1-O2-C3-C4 -169°; O2-C3-C4-S5 -50°; C3-C4-S5-O6 -151°; C4-S5-C8-N9 -58°; S5-C8-N9-C10 -83° | 5.46
- 3: C1-O2-C3-C4 177°; O2-C3-C4-S5 176°; C3-C4-S5-O6 40°; C4-S5-C8-N9 162°; S5-C8-N9-C10 142° | 27.92
- 4: C1-O2-C3-C4 167°; O2-C3-C4-S5 -65°; C3-C4-S5-O6 -49°; C4-S5-C8-N9 -98°; S5-C8-N9-C10 151° | 28.36
- 5: C1-O2-C3-C4 180°; O2-C3-C4-S5 71°; C3-C4-S5-O6 44°; C4-S5-C8-N9 -172°; S5-C8-N9-C10 -141° | 36.55